## Bonds broken and formed (calculated, gas phase, 298.15 K, bond dissociation enthalpies in kcal/mol, machine-learned potential, ±0.4 kcal/mol)

C#CC=C=C + OO (hydrogen peroxide) → O (water) + C#CC=C=CO
Broken: H-C in C#CC=C=C 85.4, O-O in OO (hydrogen peroxide) 50.1
Formed: H-O in O (water) 118.6, C-O in C#CC=C=CO 79.0
ΔH = 135.5 - 197.6 = -62.1 kcal/mol